## Calculated enthalpies of isomers (gas phase, 298.15 K)

### C4H8OS2 (±0.014 eV)

isomer: ΔH relative to the lowest isomer listed (eV)
CSSC[C@@H]1CO1: 0.000
C[S@@](=O)/C=C/CS: 0.238

### C12H18ClN3O (±0.012 eV)

CC(C)O[C@@H](c1ccnnc1)[C@H]1C[C@@H](Cl)CN1: 0.000
CC(C)O[C@@H](c1ccnnc1)[C@@H]1C[C@@H](Cl)CN1: 0.008
CC(C)O[C@@H](c1ccnnc1)[C@H]1C[C@H](Cl)CN1: 0.037
CC(C)O[C@@H](c1ccnnc1)[C@@H]1C[C@H](Cl)CN1: 0.053

### C12H11FO2 (±0.011 eV)

C=CCC(=O)/C=C(\O)c1ccc(F)cc1: 0.000
C=CCC(=O)/C=C(/O)c1ccc(F)cc1: 0.592

### C3H6OS (±0.011 eV)

C[C@@H](S)C=O: 0.000
O=CCCS: 0.047

### C6H8O2 (±0.008 eV)

C=C/C=C/CC(=O)O: 0.000
C=C/C=C\CC(=O)O: 0.054

### C11H10N2 (±0.02 eV)

Nc1cccc(-c2ccccc2)n1: 0.000
Nc1ccc(-c2ccccc2)cn1: 0.079
C=Cc1c[nH]c(-c2ccccc2)n1: 0.689
C=Cc1nc(-c2ccccc2)c[nH]1: 0.701